Calculated positions (Å), a relaxed molecule. Atoms in no particular order

atom x y z
C1 -0.748 0.605 -0.896
H2 -1.999 2.265 -0.376
H3 -3.831 2.583 0.948
H4 0.036 -1.980 1.126
H5 0.762 -0.876 -2.410
H6 -1.407 -0.689 2.666
H7 2.229 0.604 -2.401
C8 -3.157 2.719 1.795
C9 -1.795 0.866 1.253
C10 0.719 -1.379 -1.444
C11 2.597 -3.911 0.178
O12 -2.566 1.493 2.180
H13 2.785 -4.865 0.605
H14 -0.571 0.984 -1.895
C15 2.745 0.657 -1.439
H16 3.677 1.199 -1.572
C17 2.126 -1.538 -0.895
N18 3.043 -0.649 -0.879
C19 -0.165 -0.590 -0.504
C20 -1.563 1.341 -0.032
H21 -3.723 3.061 2.655
C22 2.424 -2.817 -0.301
H23 -2.399 3.460 1.539
H24 2.112 1.220 -0.752
C25 -0.410 -1.051 0.794
H26 0.298 -2.371 -1.608
C27 -1.213 -0.337 1.664

SMILES: C#C/C(Cc1ccc(OC)cc1)=N/C